## Effects of one substituent, calculated (gas phase, 298.15 K, ±0.5 kcal/mol)

### Addition of hydrogen cyanide to the carbonyl group with C#N

substituent: molecule | product | reaction enthalpy (kcal/mol)
- silyl: O=C([SiH3])Cc1ccccc1 | N#CC(O)([SiH3])Cc1ccccc1 | -15.9
- H: O=CCc1ccccc1 | N#CC(O)Cc1ccccc1 | -14.9
- allyl: C=CCC(=O)Cc1ccccc1 | C=CCC(O)(C#N)Cc1ccccc1 | -13.2
- fluoromethyl: O=C(CF)Cc1ccccc1 | N#CC(O)(CF)Cc1ccccc1 | -12.9
- hydroxymethyl: O=C(CO)Cc1ccccc1 | N#CC(O)(CO)Cc1ccccc1 | -12.3
- cyanomethyl: N#CCC(=O)Cc1ccccc1 | N#CCC(O)(C#N)Cc1ccccc1 | -11.4

### Bond dissociation enthalpy

substituent: molecule | product | bond dissociation enthalpy (kcal/mol)
- vinyl: C=CC(C)(C)CF | C=C[C](C)C + [CH2]F | 75.3
- phenyl: CC(C)(CF)c1ccccc1 | C[C](C)c1ccccc1 + [CH2]F | 78.2
- ethynyl: C#CC(C)(C)CF | C#C[C](C)C + [CH2]F | 78.8
- cyano: CC(C)(C#N)CF | C[C](C)C#N + [CH2]F | 80.7
- methoxycarbonyl: COC(=O)C(C)(C)CF | COC(=O)[C](C)C + [CH2]F | 81.8
- carbamoyl: CC(C)(CF)C(N)=O | C[C](C)C(N)=O + [CH2]F | 83.9
- nitro: CC(C)(CF)[N+](=O)[O-] | C[C](C)[N+](=O)[O-] + [CH2]F | 84.2
- tert-butyl: CC(C)(C)C(C)(C)CF | C[C](C)C(C)(C)C + [CH2]F | 86.6
- methoxy: COC(C)(C)CF | CO[C](C)C + [CH2]F | 87.1
- acetamido: CC(=O)NC(C)(C)CF | C[C](C)NC(C)=O + [CH2]F | 87.2
- cyclopropyl: CC(C)(CF)C1CC1 | C[C](C)C1CC1 + [CH2]F | 87.6
- isopropyl: CC(C)C(C)(C)CF | C[C](C)C(C)C + [CH2]F | 87.7
- hydroxy: CC(C)(O)CF | C[C](C)O + [CH2]F | 88.9
- methylsulfonyl: CC(C)(CF)S(C)(=O)=O | C[C](C)S(C)(=O)=O + [CH2]F | 89.0
- acetoxy: CC(=O)OC(C)(C)CF | C[C](C)OC(C)=O + [CH2]F | 89.8
- methyl: CC(C)(C)CF | C[C](C)C + [CH2]F | 90.0
- bromo: CC(C)(Br)CF | C[C](C)Br + [CH2]F | 90.1
- benzyl: CC(C)(CF)Cc1ccccc1 | C[C](C)Cc1ccccc1 + [CH2]F | 90.2
- H: CC(C)CF | C[CH]C + [CH2]F | 90.4
- aminomethyl: CC(C)(CN)CF | C[C](C)CN + [CH2]F | 90.5

- 4-aminophenyl: CS(=O)(=O)CCc1ccc(N)cc1 | CS(=O)(=O)C[CH]c1ccc(N)cc1 + [H] | 86.7
- phenyl: CS(=O)(=O)CCc1ccccc1 | CS(=O)(=O)C[CH]c1ccccc1 + [H] | 87.8
- formyl: CS(=O)(=O)CCC=O | CS(=O)(=O)C[CH]C=O + [H] | 90.8
- methoxy: COCCS(C)(=O)=O | CO[CH]CS(C)(=O)=O + [H] | 93.9
- bromo: CS(=O)(=O)CCBr | CS(=O)(=O)C[CH]Br + [H] | 97.0
- carboxymethyl: CS(=O)(=O)CCCC(=O)O | CS(=O)(=O)C[CH]CC(=O)O + [H] | 97.3
- benzyl: CS(=O)(=O)CCCc1ccccc1 | CS(=O)(=O)C[CH]Cc1ccccc1 + [H] | 97.6
- aminomethyl: CS(=O)(=O)CCCN | CS(=O)(=O)C[CH]CN + [H] | 97.6
- chloromethyl: CS(=O)(=O)CCCCl | CS(=O)(=O)C[CH]CCl + [H] | 97.8
- allyl: C=CCCCS(C)(=O)=O | C=CC[CH]CS(C)(=O)=O + [H] | 98.0
- methoxymethyl: COCCCS(C)(=O)=O | COC[CH]CS(C)(=O)=O + [H] | 98.9
- cyanomethyl: CS(=O)(=O)CCCC#N | CS(=O)(=O)C[CH]CC#N + [H] | 99.1
- H: CCS(C)(=O)=O | [CH2]CS(C)(=O)=O + [H] | 101.0